**Reaction thermochemistry (calculated, isolated molecules, 298.15 K, ±0.03 eV)**

reaction: reaction enthalpy (eV); ΔG (eV)
BrC1CCCC1Br = BrC1C=CCC1 + Br: 0.670; 0.191
BrC1CCCC1Br + Cl = ClC1CCCC1Br + Br: 0.089; 0.070
O=[N+]([O-])c1ccc([N+](=O)[O-])nn1 + ClCl = O=[N+]([O-])c1cc(Cl)c([N+](=O)[O-])nn1 + Cl: -0.997; -1.000
O=[N+]([O-])c1ccc([N+](=O)[O-])nn1 + 3 [H][H] = Nc1ccc([N+](=O)[O-])nn1 + 2 O: -5.438; -5.310
COC(=O)c1nc(N)co1 + ClCl = COC(=O)c1nc(N)c(Cl)o1 + Cl: -1.120; -1.098
COC(=O)c1nc(N)co1 + ClCl = Nc1coc(C(=O)OCCl)n1 + Cl: -1.198; -1.164
CSC1CC(N)CO1 + OO = CS(=O)C1CC(N)CO1 + O: -2.255; -2.168
CSC1CC(N)CO1 + ClCl = CSC1OCC(N)C1Cl + Cl: -1.270; -1.252
CC(C)(C)c1nncs1 + ClCl = CC(C)(CCl)c1nncs1 + Cl: -1.223; -1.196
CC(C)(C)c1nncs1 + C = CC(C)C + Cc1nncs1: 0.205; 0.104
Oc1cscc1Br + ClCl = Oc1c(Br)csc1Cl + Cl: -1.043; -1.029
Oc1cscc1Br + O[N+](=O)[O-] = O=[N+]([O-])c1scc(O)c1Br + O: -0.989; -0.927
N#CC=CC(=O)CC#N + CN = CN=C(C=CC#N)CC#N + O: -0.149; -0.093
N#CC=CC(=O)CC#N + [H][H] = N#CC=CC(O)CC#N: -0.802; -0.402
Nc1cc(Br)nc(-c2ccccc2)n1 + O[N+](=O)[O-] = Nc1cc(Br)nc(-c2cccc([N+](=O)[O-])c2)n1 + O: -1.335; -1.264
Nc1cc(Br)nc(-c2ccccc2)n1 + ClCl = Nc1nc(-c2ccccc2)nc(Br)c1Cl + Cl: -1.189; -1.163
Cc1cc(S)no1 + ClCl = Sc1cc(CCl)on1 + Cl: -0.997; -0.975
NC(=O)c1cccc(N)c1 + ClCl = NC(=O)c1cccc(N)c1Cl + Cl: -1.166; -1.138
NC(=O)c1cccc(N)c1 + O[N+](=O)[O-] = NC(=O)c1ccc([N+](=O)[O-])c(N)c1 + O: -1.363; -1.301
CC(C)CC(C)(C)c1ccccc1 + ClCl = CC(C)CC(C)(CCl)c1ccccc1 + Cl: -1.243; -1.216
CC(C)CC(C)(C)c1ccccc1 + O[N+](=O)[O-] = CC(C)CC(C)(C)c1ccccc1[N+](=O)[O-] + O: -1.049; -0.961
N#Cc1ccnc(-c2ccccc2)n1 + ClCl = N#Cc1ccnc(-c2cccc(Cl)c2)n1 + Cl: -1.260; -1.231